Electron affinities of radicals (calculated, gas phase, 298.15 K, from a machine-learned potential, ±2 kJ/mol)

| radical | anion | electron affinity (kJ/mol) |
| --- | --- | --- |
| [CH2]C(=O)Nc1cc(CC#N)[nH]n1 | [CH2-]C(=O)Nc1cc(CC#N)[nH]n1 | 189 |
| C#CC=CCC[O] | C#CC=CCC[O-] | 203 |
| CC(=O)Nc1cc([CH]C#N)[nH]n1 | CC(=O)Nc1cc([CH-]C#N)[nH]n1 | 218 |
| [CH2]C(=O)OCOC=O | [CH2-]C(=O)OCOC=O | 227 |
| [O]CCOC(=O)NCCc1ccccc1 | O=C(NCCc1ccccc1)OCC[O-] | 242 |
| CC(=O)[N]c1cc(CC#N)[nH]n1 | CC(=O)[N-]c1cc(CC#N)[nH]n1 | 276 |
| N#Cc1cc([S])[nH]n1 | N#Cc1cc([S-])[nH]n1 | 303 |
| O=C([N]CCc1ccccc1)OCCO | O=C([N-]CCc1ccccc1)OCCO | 313 |
| CC(=O)NC1=N[N]C(CC#N)=C1 | CC(=O)Nc1cc(CC#N)[n-]n1 | 316 |
| [C]#CC=CCCO | [C-]#CC=CCCO | 325 |
| O=C([N]CCl)c1cccc(C2CC2)c1 | O=C([N-]CCl)c1cccc(C2CC2)c1 | 334 |
| [O]C(=O)c1ccc2cc(C3CC3)oc2c1 | O=C([O-])c1ccc2cc(C3CC3)oc2c1 | 340 |
| N#CC1=N[N]C(S)=C1 | N#Cc1cc(S)[n-]n1 | 350 |
| [C]#Cc1cc(C(F)(F)F)cc(Br)n1 | [C-]#Cc1cc(C(F)(F)F)cc(Br)n1 | 382 |